Electron affinities of radicals (computed, isolated molecules, 298.15 K, machine-learned potential, ±0.019 eV):

radical,anion,electron affinity (eV)
COC(=O)[CH]O[SiH3],COC(=O)[CH-]O[SiH3],1.428